Computed electron affinities of radicals (gas phase, 298.15 K, ±2 kJ/mol):

radical,anion,electron affinity (kJ/mol)
C#Cc1cc(C[NH])nc(C(C)C)n1,C#Cc1cc(C[NH-])nc(C(C)C)n1,142
C#Cc1cc(C[O])nc(C(N)=O)n1,C#Cc1cc(C[O-])nc(C(N)=O)n1,268
C#Cc1cc(CO)nc(C([NH])=O)n1,C#Cc1cc(CO)nc(C([NH-])=O)n1,310
[C]#Cc1cc(Cc2ccccc2)nc(C(C)C)n1,[C-]#Cc1cc(Cc2ccccc2)nc(C(C)C)n1,358
[C]#Cc1cc(Cc2ccccc2)ncn1,[C-]#Cc1cc(Cc2ccccc2)ncn1,362
[C]#Cc1cc(CN)nc(C(C)C)n1,[C-]#Cc1cc(CN)nc(C(C)C)n1,364
[C]#Cc1cc(CO)nc(C(N)=O)n1,[C-]#Cc1cc(CO)nc(C(N)=O)n1,401